**Enthalpies of isomers, calculated (gas phase, 298.15 K, ±1.2 kJ/mol)**

**C5H9BF3N7O4S**

isomer: enthalpy above the lowest of these (kJ/mol)
NS(=O)(=O)[C@H]1[C@@H](NNC(F)(F)F)c2[nH]nnc2N1B(O)O: 9.2
NS(=O)(=O)[C@H]1[C@H](NNC(F)(F)F)c2[nH]nnc2N1B(O)O: 0.0

**C11H18ClN3O2S**

CS[C@H]1[C@H](Cl)[C@@H]([N+](=O)[O-])N[C@@H]1/N=C\C1CCCC1: 23.0
CS[C@H]1[C@H](Cl)[C@H]([N+](=O)[O-])N[C@@H]1/N=C/C1CCCC1: 11.9
CS[C@H]1[C@H](Cl)[C@H]([N+](=O)[O-])N[C@H]1/N=C/C1CCCC1: 3.4
CS[C@H]1[C@H](Cl)[C@@H]([N+](=O)[O-])N[C@H]1/N=C/C1CCCC1: 0.0

**C15H29N3O**

CC(=O)N/C(=C/N(C)C)[C@H]1NCCC[C@H]1C(C)(C)C: 28.5
CC(=O)N/C(=C\N(C)C)[C@H]1NCCC[C@H]1C(C)(C)C: 23.3
CC(=O)N/C(=C\N(C)C)[C@H]1NCCC[C@@H]1C(C)(C)C: 2.5
CC(=O)N/C(=C/N(C)C)[C@H]1NCCC[C@@H]1C(C)(C)C: 0.0

**C10H15NO**

C=C[C@H](CC#N)OC/C=C\CC: 4.7
C=C[C@H](CC#N)OC/C=C/CC: 0.0